# Calculated conformers of CCc1cn[nH]c1/C=C/[C@H]1C[C@H]2SCC[C@H](/C=N\O)[C@@]2(CN)CN1 (gas phase, atoms numbered as in the SMILES, hydrogens last, ±0.4 kJ/mol)

conformer: shape, ΔE (kJ/mol)
1: C1-C2-C3-C4 -99°; N6-C7-C8-C9 11°; C8-C9-C10-C11 -107°; C15-C16-C17-N18 135°; C17-N18-O19-H44 16°; C9 on C10 equatorial; S13 on C12 equatorial; C16 on C20 axial; C21 on C20 equatorial; C11 on C12 axial; C17 on C16 equatorial; C21 on C20 axial; C23 on C20 equatorial; hydrogen bond O19-H···N24 1.96 Å, 0.0
2: C1-C2-C3-C4 -93°; N6-C7-C8-C9 16°; C8-C9-C10-C11 114°; C15-C16-C17-N18 83°; C17-N18-O19-H44 178°; C9 on C10 axial; S13 on C12 axial; C16 on C20 equatorial; C21 on C20 axial; C11 on C12 equatorial; C17 on C16 axial; C21 on C20 equatorial; C23 on C20 axial; hydrogen bond N22-H···N24 2.21 Å, 10.6
3: C1-C2-C3-C4 -94°; N6-C7-C8-C9 0°; C8-C9-C10-C11 -30°; C15-C16-C17-N18 122°; C17-N18-O19-H44 179°, 13.2
4: C1-C2-C3-C4 99°; N6-C7-C8-C9 -2°; C8-C9-C10-C11 12°; C15-C16-C17-N18 124°; C17-N18-O19-H44 -179°, 13.8
5: C1-C2-C3-C4 -6°; N6-C7-C8-C9 -26°; C8-C9-C10-C11 -144°; C15-C16-C17-N18 122°; C17-N18-O19-H44 180°; C9 on C10 axial; S13 on C12 axial; C16 on C20 equatorial; C21 on C20 axial; C11 on C12 equatorial; C17 on C16 axial; C21 on C20 equatorial; C23 on C20 axial, 15.3